## Conformers (calculated, gas phase, atoms numbered as in the SMILES, hydrogens last, machine-learned potential, ±0.004 eV)

### C[C@H]1CC[C@H](N)[C@@H](C(N)=O)CC1

conformer: shape | relative energy (eV)
1: C4-C5-N6-H22 -59°; C5-C7-C8-N9 -55°; C7-C8-N9-H25 14°; hydrogen bond N9-H···N6 2.06 Å | 0.000
2: C4-C5-N6-H22 58°; C5-C7-C8-N9 -52°; C7-C8-N9-H25 174°; hydrogen bond N9-H···N6 1.98 Å | 0.010
3: C4-C5-N6-H22 166°; C5-C7-C8-N9 -144°; C7-C8-N9-H25 177° | 0.025
4: C4-C5-N6-H22 170°; C5-C7-C8-N9 -110°; C7-C8-N9-H25 11° | 0.028

### C[C@H]1CC[C@@H](N)[C@@H](C(N)=O)CC1

1: C4-C5-N6-H22 -48°; C5-C7-C8-N9 -44°; C7-C8-N9-H25 -180°; hydrogen bond N9-H···N6 2.09 Å | 0.000
2: C4-C5-N6-H22 -54°; C5-C7-C8-N9 -50°; C7-C8-N9-H25 174°; hydrogen bond N9-H···N6 2.02 Å | 0.041
3: C4-C5-N6-H22 -65°; C5-C7-C8-N9 44°; C7-C8-N9-H25 -7°; hydrogen bond N9-H···N6 2.04 Å | 0.079
4: C4-C5-N6-H22 -174°; C5-C7-C8-N9 -151°; C7-C8-N9-H25 -8°; hydrogen bond N6-H···O10 2.17 Å | 0.116
5: C4-C5-N6-H22 -44°; C5-C7-C8-N9 -57°; C7-C8-N9-H25 172°; hydrogen bond N9-H···N6 2.02 Å | 0.144

### C[C@H]1CC[C@H](N)[C@]2(C=O)C[C@H](/C=N\O)[C@@]2(O)[C@H]1C#N

1: C4-C5-N6-H29 162°; C5-C7-C8-O9 0°; C10-C11-C12-N13 170°; C12-N13-O14-H36 -176°; C11-C15-O16-H37 -91°; hydrogen bond O16-H···N6 1.86 Å | 0.000
2: C4-C5-N6-H29 162°; C5-C7-C8-O9 0°; C10-C11-C12-N13 73°; C12-N13-O14-H36 179°; C11-C15-O16-H37 -91°; hydrogen bond O16-H···N6 1.85 Å | 0.001
3: C4-C5-N6-H29 170°; C5-C7-C8-O9 -129°; C10-C11-C12-N13 -175°; C12-N13-O14-H36 -174°; C11-C15-O16-H37 60° | 0.232

### C[C@H]1CC[C@H](N)[C@@]2(C=O)C[C@@H](/C=N\O)[C@@]2(O)[C@@H]1C#N

1: C4-C5-N6-H29 -52°; C5-C7-C8-O9 -4°; C10-C11-C12-N13 -176°; C12-N13-O14-H36 -172°; C11-C15-O16-H37 49°; hydrogen bond O16-H···O14 2.24 Å | 0.000
2: C4-C5-N6-H29 51°; C5-C7-C8-O9 135°; C10-C11-C12-N13 -177°; C12-N13-O14-H36 -173°; C11-C15-O16-H37 42°; hydrogen bond O16-H···O14 2.15 Å | 0.014
3: C4-C5-N6-H29 55°; C5-C7-C8-O9 -179°; C10-C11-C12-N13 38°; C12-N13-O14-H36 -179°; C11-C15-O16-H37 -59°; hydrogen bond O16-H···O9 1.93 Å | 0.054
4: C4-C5-N6-H29 164°; C5-C7-C8-O9 -173°; C10-C11-C12-N13 37°; C12-N13-O14-H36 180°; C11-C15-O16-H37 -60°; hydrogen bond O16-H···O9 1.94 Å | 0.058

### C[C@H]1CC[C@H](N)C[C@H]([C@H](C)P(C)C)C1

1: C4-C5-N6-H24 180°; C7-C8-C9-C10 -70°; C8-C9-P11-C12 -71° | 0.000
2: C4-C5-N6-H24 177°; C7-C8-C9-C10 -77°; C8-C9-P11-C12 -171° | 0.040
3: C4-C5-N6-H24 173°; C7-C8-C9-C10 -168°; C8-C9-P11-C12 -171° | 0.063
4: C4-C5-N6-H24 -60°; C7-C8-C9-C10 -76°; C8-C9-P11-C12 -170° | 0.073
5: C4-C5-N6-H24 -63°; C7-C8-C9-C10 -67°; C8-C9-P11-C12 -161° | 0.095

### C[C@H]1CC[C@H](N)C[C@H]([C@@H](C)P(C)C)C1

1: C4-C5-N6-H24 55°; C7-C8-C9-C10 171°; C8-C9-P11-C12 82° | 0.000
2: C4-C5-N6-H24 54°; C7-C8-C9-C10 -54°; C8-C9-P11-C12 160° | 0.013
3: C4-C5-N6-H24 59°; C7-C8-C9-C10 158°; C8-C9-P11-C12 -100° | 0.022
4: C4-C5-N6-H24 -178°; C7-C8-C9-C10 167°; C8-C9-P11-C12 86° | 0.024
5: C4-C5-N6-H24 -59°; C7-C8-C9-C10 -72°; C8-C9-P11-C12 -100° | 0.038